Calculated enthalpies of isomers (gas phase, 298.15 K, from a machine-learned potential, ±0.8 kJ/mol):

C8H14O2:

isomer,ΔH relative to the lowest isomer listed (kJ/mol)
C=C[C@@H](C)OC/C=C/OC,0.0
C=C[C@@H](C)OC/C=C\OC,8.5

C5H9F2NS:

isomer,ΔH relative to the lowest isomer listed (kJ/mol)
C/N=C(\CSC)C(F)F,0.0
C/N=C(/CSC)C(F)F,8.9

C6H11NO3:

isomer,ΔH relative to the lowest isomer listed (kJ/mol)
CO[C@@H]1C[C@H](C(N)=O)CO1,0.0
CO[C@@H]1C[C@@H](C(N)=O)CO1,4.1